Effects of one substituent (calculated, gas phase, 298.15 K, from a machine-learned potential, ±0.5 kcal/mol)

Bond dissociation enthalpy

substituent	molecule	product	bond dissociation enthalpy (kcal/mol)
mercapto	CC(S)CC(N)=O	[CH3] + NC(=O)C[CH]S	84.3
bromo	CC(Br)CC(N)=O	[CH3] + NC(=O)C[CH]Br	90.1
cyano	CC(C#N)CC(N)=O	[CH3] + N#C[CH]CC(N)=O	82.8
H	CCCC(N)=O	[CH3] + [CH2]CC(N)=O	89.8
tert-butyl	CC(CC(N)=O)C(C)(C)C	[CH3] + CC(C)(C)[CH]CC(N)=O	87.4
carboxy	CC(CC(N)=O)C(=O)O	[CH3] + NC(=O)C[CH]C(=O)O	82.3
methyl	CC(C)CC(N)=O	[CH3] + C[CH]CC(N)=O	88.5
ethynyl	C#CC(C)CC(N)=O	C#C[CH]CC(N)=O + [CH3]	78.4
ethyl	CCC(C)CC(N)=O	CC[CH]CC(N)=O + [CH3]	89.2
methylthio	CSC(C)CC(N)=O	CS[CH]CC(N)=O + [CH3]	82.1
formyl	CC(C=O)CC(N)=O	[CH3] + NC(=O)C[CH]C=O	79.4
aminomethyl	CC(CN)CC(N)=O	[CH3] + NC[CH]CC(N)=O	88.1
phosphono	CC(CC(N)=O)P(=O)(O)O	[CH3] + NC(=O)C[CH]P(=O)(O)O	88.6
hydroxymethyl	CC(CO)CC(N)=O	[CH3] + NC(=O)C[CH]CO	88.6
fluoro	CC(F)CC(N)=O	[CH3] + NC(=O)C[CH]F	92.9
nitro	CC(CC(N)=O)[N+](=O)[O-]	[CH3] + NC(=O)C[CH][N+](=O)[O-]	87.2
dimethoxyphosphoryl	COP(=O)(OC)C(C)CC(N)=O	COP(=O)([CH]CC(N)=O)OC + [CH3]	85.6
trifluoromethyl	CC(CC(N)=O)C(F)(F)F	[CH3] + NC(=O)C[CH]C(F)(F)F	92.5
acetyl	CC(=O)C(C)CC(N)=O	CC(=O)[CH]CC(N)=O + [CH3]	80.4
benzyl	CC(CC(N)=O)Cc1ccccc1	[CH3] + NC(=O)C[CH]Cc1ccccc1	88.3

substituent	molecule	product	bond dissociation enthalpy (kcal/mol)
chloro	CCN1CC(Cl)CC1=O	CCN1C[C](Cl)CC1=O + [H]	96.1
hydroxy	CCN1CC(O)CC1=O	CCN1C[C](O)CC1=O + [H]	95.2
ethyl	CCC1CC(=O)N(CC)C1	CC[C]1CC(=O)N(CC)C1 + [H]	96.8
methylthio	CCN1CC(SC)CC1=O	CCN1C[C](SC)CC1=O + [H]	91.5
acetoxy	CCN1CC(OC(C)=O)CC1=O	CCN1C[C](OC(C)=O)CC1=O + [H]	99.1
carboxy	CCN1CC(C(=O)O)CC1=O	CCN1C[C](C(=O)O)CC1=O + [H]	90.3
carbamoyl	CCN1CC(C(N)=O)CC1=O	CCN1C[C](C(N)=O)CC1=O + [H]	90.6
amino	CCN1CC(N)CC1=O	CCN1C[C](N)CC1=O + [H]	91.4
formyl	CCN1CC(C=O)CC1=O	CCN1C[C](C=O)CC1=O + [H]	87.5
acetyl	CCN1CC(C(C)=O)CC1=O	CCN1C[C](C(C)=O)CC1=O + [H]	87.9
nitro	CCN1CC([N+](=O)[O-])CC1=O	CCN1C[C]([N+](=O)[O-])CC1=O + [H]	93.3
methyl	CCN1CC(C)CC1=O	CCN1C[C](C)CC1=O + [H]	96.2
benzyl	CCN1CC(Cc2ccccc2)CC1=O	CCN1C[C](Cc2ccccc2)CC1=O + [H]	96.9
aminomethyl	CCN1CC(CN)CC1=O	CCN1C[C](CN)CC1=O + [H]	97.1
hydroxymethyl	CCN1CC(CO)CC1=O	CCN1C[C](CO)CC1=O + [H]	97.7
methylsulfonyl	CCN1CC(S(C)(=O)=O)CC1=O	CCN1C[C](S(C)(=O)=O)CC1=O + [H]	98.3
bromo	CCN1CC(Br)CC1=O	CCN1C[C](Br)CC1=O + [H]	96.9
vinyl	C=CC1CC(=O)N(CC)C1	C=C[C]1CC(=O)N(CC)C1 + [H]	83.0
cyclopropyl	CCN1CC(C2CC2)CC1=O	CCN1C[C](C2CC2)CC1=O + [H]	94.8
ethynyl	C#CC1CC(=O)N(CC)C1	C#C[C]1CC(=O)N(CC)C1 + [H]	86.4

Deprotonation enthalpy

substituent	molecule	product	deprotonation enthalpy (kcal/mol)
cyano	COCNC(=O)OCC#N	COCNC(=O)O[CH-]C#N	365.1
nitro	COCNC(=O)OC[N+](=O)[O-]	COCNC(=O)O[CH-][N+](=O)[O-]	351.0
carbamoyl	COCNC(=O)OCC(N)=O	COCNC(=O)O[CH-]C(N)=O	369.7
formyl	COCNC(=O)OCC=O	COCNC(=O)O[CH-]C=O	355.2
methoxycarbonyl	COCNC(=O)OCC(=O)OC	COCNC(=O)O[CH-]C(=O)OC	364.7
acetyl	COCNC(=O)OCC(C)=O	COCNC(=O)O[CH-]C(C)=O	358.5
carboxy	COCNC(=O)OCC(=O)O	COCNC(=O)O[CH-]C(=O)O	362.5
methylsulfonyl	COCNC(=O)OCS(C)(=O)=O	COCNC(=O)O[CH-]S(C)(=O)=O	361.8